**Proton affinities (computed, gas phase, 298.15 K, ±2 kJ/mol)**

CSC1C(NO)C1NO:

| ion formed | atom | proton affinity (kJ/mol) |
| --- | --- | --- |
| CSC1C(NO)C1[NH2+]O | N | 902 |
| C[SH+]C1C(NO)C1NO | S | 854 |

CSC1CC(CCO)C1:

| ion formed | atom | proton affinity (kJ/mol) |
| --- | --- | --- |
| C[SH+]C1CC(CCO)C1 | S | 873 |